**Tautomers, computed (isolated molecules, 298.15 K, ±0.4 kcal/mol)**

tautomer A: tautomer B, ΔH (A to B) (kcal/mol), ΔG (A to B) (kcal/mol), B at equilibrium (%)
CC(=O)C1CCSCC1: C=C(O)C1CCSCC1, 11.0, 11.6, <1
CC(=O)C1CCSCC1: CC(O)=C1CCSCC1, 11.1, 11.1, <1